# Computed enthalpies of isomers (isolated molecules, 298.15 K)

## C4H9NS (±0.16 kcal/mol)

isomer	ΔH relative to the lowest isomer listed (kcal/mol)
CC/C(S)=N\C	3.6
CC/C(S)=N/C	0.0

## C12H14O2 (±0.2 kcal/mol)

isomer	ΔH relative to the lowest isomer listed (kcal/mol)
C#CCC[C@H](O)[C@@H](O)c1ccccc1	0.4
C#CCC[C@H](O)[C@H](O)c1ccccc1	0.0

## C10H10FNO2 (±0.2 kcal/mol)

isomer	ΔH relative to the lowest isomer listed (kcal/mol)
NCOC(=O)/C=C\c1ccc(F)cc1	6.0
NCOC(=O)/C=C/c1ccc(F)cc1	0.0

## C13H23ClN4O2 (±0.3 kcal/mol)

isomer	ΔH relative to the lowest isomer listed (kcal/mol)
COC[C@H](C#N)[C@H]1[C@H](O)C[C@@H](Cl)N1CN[C@H]1CCCN1	6.1
COC[C@H](C#N)[C@H]1[C@@H](O)C[C@@H](Cl)N1CN[C@H]1CCCN1	6.0
COC[C@H](C#N)[C@H]1[C@@H](O)C[C@H](Cl)N1CN[C@@H]1CCCN1	3.9
COC[C@H](C#N)[C@H]1[C@H](O)C[C@H](Cl)N1CN[C@H]1CCCN1	0.0

## C5H5FN2O (±0.4 kcal/mol)

isomer	ΔH relative to the lowest isomer listed (kcal/mol)
COc1ccc(F)nn1	2.6
OCc1ccc(F)nn1	0.0

## C8H7BrO2 (±0.5 kcal/mol)

isomer	ΔH relative to the lowest isomer listed (kcal/mol)
Br[C@H]1O[C@@H]1Oc1ccccc1	26.2
O=C(Br)COc1ccccc1	0.0

## C11H8N4 (±0.7 kcal/mol)

isomer	ΔH relative to the lowest isomer listed (kcal/mol)
C#Cc1nccc2nc(C#N)n(CC)c12	38.4
N#CCc1ccnc(-c2ccncc2)n1	0.0

## C15H18 (±0.2 kcal/mol)

isomer	ΔH relative to the lowest isomer listed (kcal/mol)
C=CCc1cccc(/C=C\C2CCC2)c1	1.4
C=CCc1cccc(/C=C/C2CCC2)c1	0.0